Computed enthalpies of isomers (isolated molecules, 298.15 K, ±0.017 eV)

C6H13O4P

| isomer | relative enthalpy (eV) |
| --- | --- |
| O=P(O)(O)OC1CCCCC1 | 0.000 |
| C=C(C)COP(=O)(OC)OC | 1.943 |
| C=CCCOP(=O)(OC)OC | 2.032 |
| COP(=O)(CCCC=O)OC | 2.163 |
| COP(=O)(OC)OCC1CC1 | 2.265 |
| CO[C@](O)(CC(=O)O)P(C)C | 4.056 |

C12H14ClNO4

| isomer | relative enthalpy (eV) |
| --- | --- |
| C[C@H](c1ccoc1)[C@H]1C[C@](Cl)(C(=O)OCC=O)N1 | 0.000 |
| C[C@H](c1ccoc1)[C@@H]1C[C@@](Cl)(C(=O)OCC=O)N1 | 0.008 |
| C[C@H](c1ccoc1)[C@@H]1C[C@](Cl)(C(=O)OCC=O)N1 | 0.021 |
| C[C@H](c1ccoc1)[C@H]1C[C@@](Cl)(C(=O)OCC=O)N1 | 0.047 |